## Bond strengths of C=CCC(O)C=CC=O (computed, isolated molecules, 298.15 K, from a machine-learned potential, ±0.02 eV)

| bond | radicals formed | bond dissociation enthalpy (eV) |
| --- | --- | --- |
| C-C | vinyl radical ([CH]=C) + [CH2]C(O)C=CC=O | 4.452 |
| C-C | allyl radical ([CH2]C=C) + O=CC=C[CH]O | 1.991 |
| C-O | C=CC[CH]C=CC=O + hydroxyl radical ([OH]) | 3.457 |
| C-C | C=CC[CH]O + [CH]=CC=O | 4.291 |
| C-C | [CH]=CC(O)CC=C + formyl radical ([CH]=O) | 4.276 |
| C-H | [CH]=CCC(O)C=CC=O + hydrogen atom ([H]) | 4.829 |
| C-H | C=[C]CC(O)C=CC=O + hydrogen atom ([H]) | 4.704 |
| C-H | C=C[CH]C(O)C=CC=O + hydrogen atom ([H]) | 3.809 |
| C-H | C=CC[C](O)C=CC=O + hydrogen atom ([H]) | 2.934 |
| O-H | C=CCC([O])C=CC=O + hydrogen atom ([H]) | 4.696 |
| C-H | C=CCC(O)[C]=CC=O + hydrogen atom ([H]) | 4.760 |
| C-H | C=CCC(O)C=[C]C=O + hydrogen atom ([H]) | 4.793 |
| C-H | C=CCC(O)C=C[C]=O + hydrogen atom ([H]) | 3.914 |